Computed geometry (isolated molecules, Å, at the energy minimum)

NC[C@H](N)OC(F)(F)F, C3H7F3N2O:

16
C3H7F3N2O
N -0.3349 0.5098 2.0575
C 0.5902 -0.3506 1.3292
C 0.5723 0.0272 -0.1364
N 0.9058 1.3839 -0.3147
O -0.8110 -0.3033 -0.5750
C -0.9233 -0.7261 -1.8277
F -2.2044 -0.8551 -2.1326
F -0.3303 -1.9130 -2.0325
F -0.3686 0.1182 -2.7176
H -1.2882 0.2326 1.8667
H -0.1899 0.4261 3.0525
H 1.5977 -0.1734 1.6998
H 0.3703 -1.4175 1.4147
H 1.2398 -0.6110 -0.7115
H 0.8217 1.6866 -1.2718
H 0.3529 1.9656 0.2993

Rotational constants (GHz): 2.876, 1.019, 0.938

NC[C@H](N)[N+](=O)[O-], C2H7N3O2:

14
C2H7N3O2
N 1.1522 -0.6105 1.0109
C 0.5288 -0.9363 -0.2672
C -0.3476 0.2261 -0.7083
N 0.3928 1.4165 -0.8219
N -1.5052 0.3209 0.3287
O -2.1771 -0.6892 0.4829
O -1.6772 1.3759 0.9098
H 0.5356 -0.8398 1.7792
H 1.9988 -1.1428 1.1436
H -0.0686 -1.8473 -0.2535
H 1.3059 -1.0383 -1.0212
H -0.8801 -0.0152 -1.6260
H -0.1945 2.2216 -0.9767
H 0.9363 1.5584 0.0198

Rotational constants (GHz): 3.598, 2.397, 1.918

NC[C@H](N)c1cccs1, C6H10N2S:

19
C6H10N2S
N -1.2749 1.1168 -2.4320
C -0.3768 0.3068 -1.6101
C -0.6148 0.6116 -0.1327
N -0.3230 2.0209 0.0854
C 0.2627 -0.2384 0.7324
C -0.0072 -1.4674 1.2685
C 1.0994 -2.0212 1.9700
C 2.1864 -1.1955 1.9484
S 1.8723 0.2530 1.0900
H -0.9507 1.1510 -3.3877
H -2.2003 0.7093 -2.4517
H 0.6507 0.5846 -1.8459
H -0.4818 -0.7706 -1.7676
H -1.6567 0.3426 0.0965
H -0.6309 2.3167 1.0015
H -0.8192 2.5621 -0.6120
H -0.9662 -1.9542 1.1666
H 1.0841 -2.9768 2.4707
H 3.1470 -1.3513 2.4095

Rotational constants (GHz): 3.062, 0.862, 0.770

NCCC(F)(F)F, C3H6F3N:

13
C3H6F3N
N -0.7727 -0.3648 -1.5725
C -1.0493 -0.0205 -0.1812
C 0.0682 -0.4993 0.7347
C 1.2923 0.3718 0.6987
F 1.0216 1.6295 1.0768
F 1.8360 0.4482 -0.5272
F 2.2438 -0.0885 1.5186
H 0.0067 0.1728 -1.9257
H -1.5706 -0.1397 -2.1502
H -1.2214 1.0473 -0.0102
H -1.9595 -0.5414 0.1114
H 0.3702 -1.5070 0.4555
H -0.2653 -0.5084 1.7713

Rotational constants (GHz): 4.527, 1.795, 1.710

NCC[C@H](N)Oc1ccccc1, C9H14N2O:

26
C9H14N2O
N -1.8234 -1.1382 -2.1801
C -0.4488 -1.2778 -2.6660
C 0.2776 0.0579 -2.6138
C 0.2074 0.7267 -1.2568
N 1.0066 1.9122 -1.2418
O 0.6219 -0.2733 -0.3030
C 0.3758 -0.0488 1.0163
C -0.3543 1.0269 1.5208
C -0.5604 1.1321 2.8964
C -0.0489 0.1857 3.7707
C 0.6824 -0.8846 3.2582
C 0.8962 -1.0020 1.8951
H -1.8257 -1.1254 -1.1677
H -2.3699 -1.9441 -2.4497
H -0.4915 -1.6062 -3.7042
H 0.1253 -2.0224 -2.1094
H 1.3281 -0.0895 -2.8776
H -0.1580 0.7486 -3.3343
H -0.8259 0.9968 -1.0381
H 0.9888 2.3702 -0.3416
H 1.9686 1.6913 -1.4616
H -0.7762 1.7774 0.8695
H -1.1298 1.9688 3.2764
H -0.2144 0.2769 4.8340
H 1.0884 -1.6326 3.9246
H 1.4603 -1.8266 1.4837

Rotational constants (GHz): 1.765, 0.528, 0.481

NCC[C@H](N)[N+](=O)[O-], C3H9N3O2:

17
C3H9N3O2
N 1.3270 -1.3298 0.5092
C -0.0753 -1.4045 0.0905
C -0.4029 -0.3543 -0.9631
C -0.3049 1.0900 -0.4852
N 1.0110 1.4996 -0.1988
N -1.2705 1.2035 0.7311
O -0.8012 1.4505 1.8273
O -2.4554 1.0201 0.4943
H 1.9317 -1.6476 -0.2377
H 1.4902 -1.9413 1.2971
H -0.6941 -1.2437 0.9745
H -0.3518 -2.3840 -0.3115
H -1.4153 -0.5260 -1.3229
H 0.2749 -0.4513 -1.8123
H -0.7788 1.7570 -1.2028
H 1.4677 0.8350 0.4138
H 1.0476 2.4267 0.1966

Rotational constants (GHz): 2.892, 1.572, 1.448